Bond lengths and angles (computed, isolated molecules, atoms numbered as in the SMILES, hydrogens last):

COc1ccc([C@H](C#N)Cc2ccncc2)cc1

bond: length (Å)
C1-O2: 1.416
O2-C3: 1.357
C3:C4: 1.391
C4:C5: 1.394
C5:C6: 1.387
C6-C7: 1.512
C7-C8: 1.466
C8#N9: 1.156
C7-C10: 1.553
C10-C11: 1.501
C11:C12: 1.392
C12:C13: 1.389
C13:N14: 1.336
N14:C15: 1.335
C15:C16: 1.390
C6:C17: 1.397
C17:C18: 1.382
C18:C3: 1.398
C16:C11: 1.392

angle: value (degrees)
C1-O2-C3: 116.9
O2-C3-C4: 124.6
O2-C3-C18: 115.7
C4-C3-C18: 119.7
C3-C4-C5: 119.6
C4-C5-C6: 121.1
C5-C6-C7: 122.3
C5-C6-C17: 118.6
C7-C6-C17: 118.9
C6-C7-C8: 112.0
C6-C7-C10: 111.9
C8-C7-C10: 109.9
C7-C8-N9: 178.2
C7-C10-C11: 112.7

C=CC/C(O)=C/C(=C)C

bond: length (Å)
C1=C2: 1.331
C2-C3: 1.495
C3-C4: 1.499
C4-O5: 1.360
C4=C6: 1.343
C6-C7: 1.469
C7=C8: 1.343
C7-C9: 1.502

angle: value (degrees)
C1-C2-C3: 124.0
C2-C3-C4: 114.5
C3-C4-O5: 110.6
C3-C4-C6: 125.2
O5-C4-C6: 124.2
C4-C6-C7: 125.0
C6-C7-C8: 123.4
C6-C7-C9: 115.4
C8-C7-C9: 121.2

C=CC/C(O)=C\C(=C)C

bond: length (Å)
C1=C2: 1.332
C2-C3: 1.502
C3-C4: 1.495
C4-O5: 1.370
C4=C6: 1.341
C6-C7: 1.469
C7=C8: 1.339
C7-C9: 1.503

angle: value (degrees)
C1-C2-C3: 123.9
C2-C3-C4: 112.4
C3-C4-O5: 110.1
C3-C4-C6: 127.6
O5-C4-C6: 122.2
C4-C6-C7: 126.9
C6-C7-C8: 123.3
C6-C7-C9: 115.2
C8-C7-C9: 121.5